**Vibrations, calculated (isolated molecules, harmonic)**

CC(=O)Nc1ccccc1Oc1cnc[nH]1, C11H11N3O2

Frequencies (harmonic, cm-1): 23, 41, 46, 54, 70, 85, 142, 188, 234, 298, 306, 357, 412, 435, 458, 497, 535, 553, 572, 589, 640, 655, 678, 683, 738, 762, 766, 822, 831, 850, 861, 878, 924, 959, 974, 998, 1022, 1033, 1057, 1063, 1098, 1127, 1133, 1177, 1204, 1260, 1263, 1275, 1290, 1318, 1359, 1388, 1407, 1448, 1476, 1486, 1499, 1516, 1519, 1574, 1632, 1649, 1661, 1761, 3056, 3134, 3161, 3192, 3202, 3214, 3256, 3264, 3274, 3638, 3669
Zero-point energy: 554 kJ/mol
Entropy at 298.15 K (vibrations below 60 cm^-1 counted as 60): 506.2 J/(mol K)
Rotational constants (GHz): 0.916, 0.322, 0.251

CC(=O)Nc1ccccc1S(=O)(=O)NC(=O)O, C9H10N2O5S

Frequencies (harmonic, cm-1): 16, 33, 56, 68, 72, 92, 120, 141, 167, 227, 238, 277, 297, 322, 352, 367, 378, 437, 464, 474, 531, 540, 548, 574, 598, 600, 662, 666, 690, 732, 747, 775, 784, 855, 889, 896, 974, 980, 1014, 1022, 1043, 1060, 1060, 1090, 1152, 1163, 1182, 1207, 1260, 1278, 1315, 1323, 1338, 1404, 1412, 1471, 1480, 1493, 1494, 1513, 1580, 1638, 1648, 1773, 1828, 3053, 3128, 3173, 3193, 3207, 3220, 3258, 3577, 3625, 3802
Zero-point energy: 521 kJ/mol
Entropy at 298.15 K (vibrations below 60 cm^-1 counted as 60): 541.4 J/(mol K)
Rotational constants (GHz): 0.514, 0.410, 0.300

CC(=O)Nc1ccccc1S(=O)(=O)Nc1cnnc(N)c1, C12H13N5O3S

Frequencies (harmonic, cm-1): 16, 17, 27, 54, 66, 80, 98, 111, 150, 182, 209, 229, 251, 261, 282, 296, 332, 350, 369, 385, 418, 452, 462, 474, 525, 537, 546, 550, 566, 583, 596, 611, 647, 668, 672, 708, 729, 753, 757, 776, 791, 856, 878, 886, 897, 905, 972, 982, 1012, 1012, 1020, 1038, 1058, 1063, 1089, 1090, 1149, 1156, 1181, 1191, 1214, 1252, 1264, 1272, 1316, 1322, 1329, 1391, 1407, 1428, 1467, 1471, 1481, 1493, 1496, 1505, 1573, 1603, 1633, 1637, 1644, 1661, 1773, 3053, 3127, 3170, 3173, 3195, 3211, 3219, 3224, 3255, 3552, 3558, 3580, 3700
Zero-point energy: 674 kJ/mol
Entropy at 298.15 K (vibrations below 60 cm^-1 counted as 60): 593.2 J/(mol K)
Rotational constants (GHz): 0.422, 0.208, 0.206

CC(=O)Nc1ccccc1Sc1cccnc1, C13H12N2OS

Frequencies (harmonic, cm-1): 13, 21, 35, 48, 70, 78, 134, 181, 189, 246, 250, 293, 349, 394, 402, 429, 458, 462, 496, 547, 555, 583, 625, 648, 663, 718, 727, 733, 745, 774, 807, 852, 894, 937, 962, 971, 975, 1002, 1007, 1018, 1033, 1054, 1058, 1059, 1085, 1120, 1143, 1152, 1178, 1214, 1254, 1260, 1264, 1308, 1332, 1361, 1404, 1440, 1465, 1480, 1493, 1497, 1502, 1562, 1609, 1614, 1627, 1638, 1765, 3052, 3126, 3159, 3170, 3182, 3190, 3192, 3198, 3210, 3213, 3254, 3576
Zero-point energy: 591 kJ/mol
Entropy at 298.15 K (vibrations below 60 cm^-1 counted as 60): 527.5 J/(mol K)
Rotational constants (GHz): 0.565, 0.355, 0.270

CC(=O)Nc1cccnc1NN, C7H10N4O

Frequencies (harmonic, cm-1): 31, 53, 78, 113, 148, 175, 263, 287, 340, 348, 372, 470, 487, 563, 568, 600, 611, 661, 730, 772, 804, 812, 844, 895, 956, 970, 993, 1020, 1024, 1059, 1084, 1132, 1140, 1219, 1268, 1296, 1300, 1333, 1346, 1404, 1461, 1474, 1484, 1496, 1520, 1576, 1637, 1650, 1678, 1755, 3053, 3128, 3168, 3186, 3212, 3250, 3452, 3508, 3533, 3579
Zero-point energy: 469 kJ/mol
Entropy at 298.15 K (vibrations below 60 cm^-1 counted as 60): 442.2 J/(mol K)
Rotational constants (GHz): 1.387, 0.764, 0.505